Calculated bond lengths and angles (isolated molecules, atoms numbered as in the SMILES, hydrogens last)

**C#Cc1nc2ccc(OC(C)=O)cc2[nH]1**

| bond | length (Å) |
| --- | --- |
| C1#C2 | 1.206 |
| C2-C3 | 1.421 |
| C3:N4 | 1.311 |
| N4:C5 | 1.383 |
| C5:C6 | 1.396 |
| C6:C7 | 1.382 |
| C7:C8 | 1.402 |
| C8-O9 | 1.393 |
| O9-C10 | 1.363 |
| C10-C11 | 1.498 |
| C10=O12 | 1.198 |
| C8:C13 | 1.381 |
| C13:C14 | 1.392 |
| C14:N15 | 1.373 |
| N15:C3 | 1.375 |
| C14:C5 | 1.406 |

| angle | value (degrees) |
| --- | --- |
| C1-C2-C3 | 178.3 |
| C2-C3-N4 | 125.9 |
| C2-C3-N15 | 120.8 |
| N4-C3-N15 | 113.3 |
| C3-N4-C5 | 104.5 |
| N4-C5-C6 | 129.5 |
| N4-C5-C14 | 110.6 |
| C6-C5-C14 | 119.8 |
| C5-C6-C7 | 117.9 |
| C6-C7-C8 | 120.8 |
| C7-C8-O9 | 115.6 |
| C7-C8-C13 | 123.1 |
| O9-C8-C13 | 121.3 |
| C8-O9-C10 | 119.1 |

**O=C(O)C/C=N/OC(=O)CCCl**

| bond | length (Å) |
| --- | --- |
| O1=C2 | 1.202 |
| C2-O3 | 1.344 |
| C2-C4 | 1.506 |
| C4-C5 | 1.490 |
| C5=N6 | 1.272 |
| N6-O7 | 1.416 |
| O7-C8 | 1.367 |
| C8=O9 | 1.194 |
| C8-C10 | 1.507 |
| C10-C11 | 1.513 |
| C11-Cl12 | 1.784 |

| angle | value (degrees) |
| --- | --- |
| O1-C2-O3 | 123.4 |
| O1-C2-C4 | 125.5 |
| O3-C2-C4 | 111.1 |
| C2-C4-C5 | 111.5 |
| C4-C5-N6 | 117.5 |
| C5-N6-O7 | 108.8 |
| N6-O7-C8 | 112.3 |
| O7-C8-O9 | 125.4 |
| O7-C8-C10 | 108.8 |
| O9-C8-C10 | 125.9 |
| C8-C10-C11 | 110.3 |
| C10-C11-Cl12 | 109.9 |

**O=C(O)C/C=N\OC(=O)CCCl**

| bond | length (Å) |
| --- | --- |
| O1=C2 | 1.202 |
| C2-O3 | 1.343 |
| C2-C4 | 1.504 |
| C4-C5 | 1.492 |
| C5=N6 | 1.274 |
| N6-O7 | 1.416 |
| O7-C8 | 1.370 |
| C8=O9 | 1.197 |
| C8-C10 | 1.504 |
| C10-C11 | 1.513 |
| C11-Cl12 | 1.785 |

| angle | value (degrees) |
| --- | --- |
| O1-C2-O3 | 123.3 |
| O1-C2-C4 | 125.8 |
| O3-C2-C4 | 111.0 |
| C2-C4-C5 | 111.9 |
| C4-C5-N6 | 125.7 |
| C5-N6-O7 | 109.3 |
| N6-O7-C8 | 113.5 |
| O7-C8-O9 | 117.2 |
| O7-C8-C10 | 118.0 |
| O9-C8-C10 | 124.9 |
| C8-C10-C11 | 109.7 |
| C10-C11-Cl12 | 109.5 |

**C=CC[C@H](CO)c1ccco1**

| bond | length (Å) |
| --- | --- |
| C1=C2 | 1.332 |
| C2-C3 | 1.496 |
| C3-C4 | 1.534 |
| C4-C5 | 1.529 |
| C5-O6 | 1.413 |
| C4-C7 | 1.489 |
| C7:C8 | 1.358 |
| C8:C9 | 1.434 |
| C9:C10 | 1.353 |
| C10:O11 | 1.362 |
| O11:C7 | 1.367 |

| angle | value (degrees) |
| --- | --- |
| C1-C2-C3 | 124.2 |
| C2-C3-C4 | 112.7 |
| C3-C4-C5 | 110.3 |
| C3-C4-C7 | 112.0 |
| C5-C4-C7 | 110.2 |
| C4-C5-O6 | 112.6 |
| C4-C7-C8 | 133.6 |
| C4-C7-O11 | 116.6 |
| C8-C7-O11 | 109.8 |
| C7-C8-C9 | 106.6 |
| C8-C9-C10 | 105.9 |
| C9-C10-O11 | 110.6 |
| C10-O11-C7 | 107.0 |

**NC(=O)OCCc1cc(N)cnn1**

| bond | length (Å) |
| --- | --- |
| N1-C2 | 1.363 |
| C2=O3 | 1.208 |
| C2-O4 | 1.345 |
| O4-C5 | 1.437 |
| C5-C6 | 1.520 |
| C6-C7 | 1.500 |
| C7:C8 | 1.392 |
| C8:C9 | 1.383 |
| C9-N10 | 1.378 |
| C9:C11 | 1.403 |
| C11:N12 | 1.323 |
| N12:N13 | 1.333 |
| N13:C7 | 1.335 |

| angle | value (degrees) |
| --- | --- |
| N1-C2-O3 | 125.0 |
| N1-C2-O4 | 110.0 |
| O3-C2-O4 | 125.0 |
| C2-O4-C5 | 115.4 |
| O4-C5-C6 | 111.8 |
| C5-C6-C7 | 111.4 |
| C6-C7-C8 | 121.1 |
| C6-C7-N13 | 115.5 |
| C8-C7-N13 | 123.4 |
| C7-C8-C9 | 117.8 |
| C8-C9-N10 | 123.1 |
| C8-C9-C11 | 115.8 |
| N10-C9-C11 | 121.0 |
| C9-C11-N12 | 124.0 |